Enthalpies of isomers of C15H20N2O7 (computed, gas phase, 298.15 K, machine-learned potential, ±0.3 kcal/mol)

| isomer | relative enthalpy (kcal/mol) |
| --- | --- |
| C=C[C@@H](O)[C@@H](C)OC(=O)c1c[nH]c([C@](C)(O)O[C@@H]2C[C@@H]2C(=O)O)n1 | 0.0 |
| C=C[C@@H](O)[C@@H](C)OC(=O)c1c[nH]c([C@@](C)(O)O[C@@H]2C[C@@H]2C(=O)O)n1 | 0.3 |
| C=C[C@@H](O)[C@@H](C)OC(=O)c1c[nH]c([C@](C)(O)O[C@@H]2C[C@H]2C(=O)O)n1 | 0.7 |
| C=C[C@@H](O)[C@@H](C)OC(=O)c1c[nH]c([C@@](C)(O)O[C@H]2C[C@@H]2C(=O)O)n1 | 1.1 |